**Computed tautomeric equilibria (gas phase, 298.15 K, from a machine-learned potential, ±0.3 kcal/mol)**

tautomer A: tautomer B, ΔH (A to B) (kcal/mol), ΔG (A to B) (kcal/mol)
C#CCCC#CC(=C)O: C#CCCC#CC(C)=O, -10.3, -10.8
C#CCC=C(O)O: C#CCCC(=O)O, -24.6, -25.0
C#CCNC(=C)O: C#CCNC(C)=O, -24.5, -25.8
C#CCN=C(C)O: C#CCNC(C)=O, -12.7, -13.5
C=C(O)C#CCC(F)F: CC(=O)C#CCC(F)F, -9.6, -10.2